Bond lengths and angles, calculated (gas phase, atoms numbered as in the SMILES, hydrogens last)

**NCC/C(CC(=O)O)=N/O**

bond: length (Å)
N1-C2: 1.451
C2-C3: 1.537
C3-C4: 1.493
C4-C5: 1.501
C5-C6: 1.508
C6=O7: 1.203
C6-O8: 1.344
C4=N9: 1.278
N9-O10: 1.407
N1-H11: 1.011
N1-H12: 1.012
C2-H13: 1.092
C2-H14: 1.090
C3-H15: 1.090
C3-H16: 1.094
C5-H17: 1.091
C5-H18: 1.088
O8-H19: 0.966
O10-H20: 0.959

angle: value (degrees)
N1-C2-C3: 115.6
C2-C3-C4: 112.4
C3-C4-C5: 120.4
C3-C4-N9: 117.6
C5-C4-N9: 122.0
C4-C5-C6: 112.2
C5-C6-O7: 125.6
C5-C6-O8: 111.5
O7-C6-O8: 122.9
C4-N9-O10: 110.7

**NCC/C(CC(=O)O)=N\O**

bond: length (Å)
N1-C2: 1.470
C2-C3: 1.524
C3-C4: 1.503
C4-C5: 1.511
C5-C6: 1.524
C6=O7: 1.200
C6-O8: 1.335
C4=N9: 1.278
N9-O10: 1.404
N1-H11: 1.013
N1-H12: 1.012
C2-H13: 1.093
C2-H14: 1.088
C3-H15: 1.089
C3-H16: 1.091
C5-H17: 1.087
C5-H18: 1.091
O8-H19: 0.987
O10-H20: 0.960

angle: value (degrees)
N1-C2-C3: 110.0
C2-C3-C4: 111.6
C3-C4-C5: 121.5
C3-C4-N9: 123.4
C5-C4-N9: 115.1
C4-C5-C6: 114.0
C5-C6-O7: 122.5
C5-C6-O8: 115.8
O7-C6-O8: 121.7
C4-N9-O10: 111.6

**NCC/C(CN)=N/O**

bond: length (Å)
N1-C2: 1.461
C2-C3: 1.528
C3-C4: 1.499
C4-C5: 1.507
C5-N6: 1.468
C4=N7: 1.279
N7-O8: 1.415
N1-H9: 1.016
N1-H10: 1.010
C2-H11: 1.096
C2-H12: 1.090
C3-H13: 1.089
C3-H14: 1.092
C5-H15: 1.093
C5-H16: 1.088
N6-H17: 1.012
N6-H18: 1.012
O8-H19: 0.959

angle: value (degrees)
N1-C2-C3: 111.5
C2-C3-C4: 112.8
C3-C4-C5: 121.0
C3-C4-N7: 116.1
C5-C4-N7: 122.9
C4-C5-N6: 109.8
C4-N7-O8: 111.2